Bond dissociation enthalpy by substituent, calculated (isolated molecules, 298.15 K, ±0.5 kcal/mol)

substituent: molecule, product, bond dissociation enthalpy (kcal/mol)
ethynyl: C#CCC(C)CC(C)C, C#CCC([CH2])CC(C)C + [H], 102.0
amino: CC(C)CC(C)CN, [CH2]C(CN)CC(C)C + [H], 101.4
mercapto: CC(C)CC(C)CS, [CH2]C(CS)CC(C)C + [H], 101.5
hydroxy: CC(C)CC(C)CO, [CH2]C(CO)CC(C)C + [H], 101.1
methylthio: CSCC(C)CC(C)C, [CH2]C(CSC)CC(C)C + [H], 101.5
methoxycarbonyl: COC(=O)CC(C)CC(C)C, [CH2]C(CC(=O)OC)CC(C)C + [H], 101.7
trifluoromethyl: CC(C)CC(C)CC(F)(F)F, [CH2]C(CC(C)C)CC(F)(F)F + [H], 102.1
acetoxy: CC(=O)OCC(C)CC(C)C, [CH2]C(COC(C)=O)CC(C)C + [H], 101.5
carboxy: CC(C)CC(C)CC(=O)O, [CH2]C(CC(=O)O)CC(C)C + [H], 101.7
isopropyl: CC(C)CC(C)CC(C)C, [CH2]C(CC(C)C)CC(C)C + [H], 101.3
chloro: CC(C)CC(C)CCl, [CH2]C(CCl)CC(C)C + [H], 102.2
H: CC(C)CC(C)C, [CH2]C(C)CC(C)C + [H], 101.8
hydroxymethyl: CC(C)CC(C)CCO, [CH2]C(CCO)CC(C)C + [H], 101.4
fluoro: CC(C)CC(C)CF, [CH2]C(CF)CC(C)C + [H], 101.7
methylsulfonyl: CC(C)CC(C)CS(C)(=O)=O, [CH2]C(CC(C)C)CS(C)(=O)=O + [H], 102.0
aminomethyl: CC(C)CC(C)CCN, [CH2]C(CCN)CC(C)C + [H], 101.1
nitro: CC(C)CC(C)C[N+](=O)[O-], [CH2]C(CC(C)C)C[N+](=O)[O-] + [H], 102.4
phenyl: CC(C)CC(C)Cc1ccccc1, [CH2]C(Cc1ccccc1)CC(C)C + [H], 101.6
acetamido: CC(=O)NCC(C)CC(C)C, [CH2]C(CNC(C)=O)CC(C)C + [H], 101.7
cyclopropyl: CC(C)CC(C)CC1CC1, [CH2]C(CC(C)C)CC1CC1 + [H], 101.4
benzyl: CC(C)CC(C)CCc1ccccc1, [CH2]C(CCc1ccccc1)CC(C)C + [H], 101.3
dimethylamino: CC(C)CC(C)CN(C)C, [CH2]C(CC(C)C)CN(C)C + [H], 101.5
cyano: CC(C)CC(C)CC#N, [CH2]C(CC#N)CC(C)C + [H], 102.5
bromo: CC(C)CC(C)CBr, [CH2]C(CBr)CC(C)C + [H], 102.4
methoxy: COCC(C)CC(C)C, [CH2]C(COC)CC(C)C + [H], 102.2
tert-butyl: CC(C)CC(C)CC(C)(C)C, [CH2]C(CC(C)C)CC(C)(C)C + [H], 101.0
formyl: CC(C)CC(C)CC=O, [CH2]C(CC=O)CC(C)C + [H], 101.6
ethyl: CCCC(C)CC(C)C, [CH2]C(CCC)CC(C)C + [H], 101.6
carbamoyl: CC(C)CC(C)CC(N)=O, [CH2]C(CC(N)=O)CC(C)C + [H], 101.5
methyl: CCC(C)CC(C)C, [CH2]C(CC)CC(C)C + [H], 101.2
acetyl: CC(=O)CC(C)CC(C)C, [CH2]C(CC(C)=O)CC(C)C + [H], 101.5
vinyl: C=CCC(C)CC(C)C, [CH2]C(CC=C)CC(C)C + [H], 101.8